**Electron affinities of radicals, calculated (gas phase, 298.15 K, ±3 kJ/mol)**

{"radical": "NC(=O)[C]1CCC=CC1C(F)F", "anion": "NC(=O)[C-]1CCC=CC1C(F)F", "electron_affinity_kj_per_mol": 175}
{"radical": "NC(=O)[C]1CCC2(C(=O)NC3CCCC3)CCOC2C1", "anion": "NC(=O)[C-]1CCC2(C(=O)NC3CCCC3)CCOC2C1", "electron_affinity_kj_per_mol": 204}
{"radical": "[NH]C(=O)C1CCC=CC1C(F)F", "anion": "[NH-]C(=O)C1CCC=CC1C(F)F", "electron_affinity_kj_per_mol": 308}
{"radical": "NC(=O)C1CCC2(C(=O)[N]C3CCCC3)CCOC2C1", "anion": "NC(=O)C1CCC2(C(=O)[N-]C3CCCC3)CCOC2C1", "electron_affinity_kj_per_mol": 320}
{"radical": "[NH]C(=O)C1CCC2(C(=O)NC3CCCC3)CCOC2C1", "anion": "[NH-]C(=O)C1CCC2(C(=O)NC3CCCC3)CCOC2C1", "electron_affinity_kj_per_mol": 341}